Deprotonation enthalpies of CC#CCC(=O)S, computed (gas phase, 298.15 K, from a machine-learned potential, ±0.4 kcal/mol)

ion formed: atom | deprotonation enthalpy (kcal/mol)
- CC#CCC(=O)[S-]: S | 334.2
- CC#C[CH-]C(=O)S: C | 346.3